Isomers of C10H13NO2 (computed, gas phase, 298.15 K, machine-learned potential, ±0.6 kcal/mol)

{"isomer": "CCC(=O)Nc1cccc(OC)c1", "enthalpy_above_the_lowest_of_these_kcal_per_mol": 16.8}
{"isomer": "COc1cccc(CCC(N)=O)c1", "enthalpy_above_the_lowest_of_these_kcal_per_mol": 12.9}
{"isomer": "COCC/C(O)=C/c1ccncc1", "enthalpy_above_the_lowest_of_these_kcal_per_mol": 41.8}
{"isomer": "CCN(C=O)COc1ccccc1", "enthalpy_above_the_lowest_of_these_kcal_per_mol": 24.4}
{"isomer": "CCN(C(=O)O)c1ccc(C)cc1", "enthalpy_above_the_lowest_of_these_kcal_per_mol": 0.0}